Computed positions (Å), relaxed molecules. Atoms in no particular order

15
C4H9NO
H -3.147 -1.045 -0.806
N -1.124 -0.597 -0.687
C 1.030 -0.938 0.356
H 1.149 -1.824 0.979
H 2.663 1.871 0.585
H -2.768 0.182 0.425
H 1.031 1.667 -0.085
H 2.416 0.898 -0.885
C -2.512 -0.192 -0.572
O 1.867 0.048 0.923
H -2.719 0.578 -1.312
C -0.410 -0.515 0.357
H -0.803 -0.134 1.307
H 1.330 -1.178 -0.668
C 1.993 1.178 0.085

SMILES: C/N=C/COC

---

22
C6H12O3S
H 2.346 -1.052 2.907
C 0.228 -0.701 0.165
C -1.569 1.382 -2.833
H -0.665 1.785 -3.288
H 0.011 0.915 2.403
O 0.614 -1.853 -0.563
C 1.041 0.632 2.255
H -2.330 1.224 -3.594
S -1.211 -0.222 -2.117
O -0.915 -0.941 0.923
C 1.334 -0.272 1.095
H 0.907 0.601 -1.429
C 1.377 -0.814 2.497
H 2.282 -0.145 0.593
H 0.564 -1.453 2.802
O -2.427 -0.601 -1.334
H -1.948 2.040 -2.053
H -1.669 -0.979 0.306
H 0.692 -2.565 0.078
H 1.777 1.378 2.509
C -0.017 0.372 -0.898
H -0.418 1.266 -0.422

SMILES: C[S@](=O)CC(O)(O)C1CC1

---

20
C6H11NO2
C -0.728 -0.124 0.196
C 0.111 -0.533 1.329
H 1.369 -2.243 3.731
H -2.220 0.656 1.308
H -1.769 -1.076 -1.113
C 0.820 -0.858 2.246
O -1.442 -1.281 -0.230
H 0.699 1.254 -0.651
H 0.536 1.987 -2.976
H -2.117 1.280 -0.206
C 1.665 -1.261 3.365
H 1.583 -0.550 4.185
H 0.869 -0.437 -1.210
C 0.159 0.353 -0.951
C 0.010 1.050 -3.177
O -0.703 0.620 -2.039
H 2.708 -1.313 3.061
N -1.577 0.975 0.595
H 0.738 0.297 -3.491
H -0.712 1.207 -3.973

SMILES: CC#C[C@](N)(O)COC

---

24
C9H12O3
H -0.716 0.470 -1.904
H 2.816 -3.675 -1.170
H -2.754 -0.905 -0.996
H 3.406 -3.118 0.420
C 1.743 -2.015 -0.366
H 0.292 0.499 1.505
O -1.355 -1.493 0.289
H 1.902 -4.019 0.315
C 0.525 -0.051 0.592
C -1.799 4.262 0.476
H 0.875 -1.944 1.573
C 1.389 -1.259 0.897
H -1.276 4.363 1.425
H 2.314 -0.964 1.396
C -1.421 0.446 -1.065
H -2.850 4.491 0.641
C -0.787 -0.470 -0.020
C -1.554 1.802 -0.518
H -1.396 4.998 -0.217
C -1.653 2.913 -0.060
C 2.525 -3.287 -0.199
O -2.651 -0.076 -1.485
H 1.031 0.640 -0.081
O 1.393 -1.609 -1.453

SMILES: CC#C[C@H](O)C(=O)CCC(C)=O

---

23
C8H13FO
C 1.393 -1.289 -1.799
O 0.173 2.132 2.323
C 0.729 -2.202 -0.811
H -0.782 -2.101 0.732
C -0.087 -0.104 0.343
H 1.657 0.653 -2.568
H 0.818 -0.158 0.957
H 2.083 -1.726 -2.509
H 0.868 2.186 1.663
H -2.158 0.412 0.609
C -1.223 0.483 1.177
C 0.263 0.728 -0.876
C -1.040 1.928 1.621
C -0.442 -1.515 -0.122
H -0.644 1.080 -1.377
F 0.936 1.898 -0.462
H 0.394 -3.108 -1.317
C 1.167 0.024 -1.835
H 1.468 -2.523 -0.070
H -1.841 2.193 2.310
H -1.104 2.604 0.767
H -1.343 -0.141 2.065
H -1.284 -1.454 -0.818

SMILES: OCC[C@H]1CCC=C[C@@H]1F

---

21
C7H12N2
N -1.367 0.133 1.194
H -1.449 -0.609 -1.600
H 3.400 2.899 1.163
C 0.685 -0.671 0.030
H 1.300 -1.595 -1.801
H -0.779 2.411 0.653
H 0.521 -1.632 0.509
H 0.868 0.099 -1.974
C -0.021 1.799 0.170
N -0.755 -1.306 -1.845
C 0.582 -0.839 -1.484
H -0.132 1.926 -0.910
C -0.300 0.352 0.536
H -0.824 -1.447 -2.844
H -2.723 -1.243 1.954
H -1.041 -1.622 2.311
H -1.683 -1.911 0.684
C 2.427 2.586 0.876
C -1.717 -1.240 1.544
C 1.318 2.242 0.555
H 1.692 -0.330 0.278

SMILES: C#CC/C(CCN)=N/C

---

21
C11H9Cl
H -3.098 4.747 -1.371
C 0.807 -2.534 2.094
C 1.382 -1.871 -0.538
H -0.371 -0.765 2.140
H -1.030 1.017 1.198
C -1.644 3.249 -1.086
C 0.018 0.172 -0.430
H 0.279 0.310 -1.473
Cl 2.299 -4.784 2.025
C 0.552 -1.029 0.207
H 1.607 -1.616 -1.564
C 1.633 -3.348 1.326
H -1.436 5.269 -1.637
C -2.132 4.442 -1.768
H 0.589 -2.804 3.116
H -2.242 4.258 -2.835
C -0.749 1.109 0.156
H 2.567 -3.670 -0.574
C -1.227 2.259 -0.529
C 0.273 -1.385 1.533
C 1.925 -3.027 0.010

SMILES: CC#C/C=C/c1ccc(Cl)cc1

---

19
C4H9N3O2S
S 0.180 2.527 0.963
H 0.237 -1.962 1.890
H 2.551 1.996 -0.510
H -2.687 -0.410 0.306
N 1.317 0.386 -0.147
O -1.290 -3.143 0.407
C 0.462 0.900 0.745
O 1.194 1.803 -2.046
C -2.050 -0.992 -0.358
H 0.670 2.468 -1.580
H 1.311 -0.613 -0.274
H -0.955 0.369 2.079
N -0.202 -1.352 1.217
H -1.441 -0.288 -0.925
H -2.667 -1.578 -1.029
C -1.194 -1.939 0.435
N -0.208 -0.009 1.518
C 2.030 1.231 -1.085
H 2.743 0.603 -1.608

SMILES: CC(=O)NNC(=S)NCO